# Geometry, calculated (gas phase, Å, at the energy minimum)

18
C9H7FO
C -1.268 0.831 -2.886
C 0.944 0.303 -1.883
H 1.621 0.657 2.022
C -0.383 0.565 -1.813
C -2.037 1.057 -3.788
C -0.671 0.507 -0.397
H -2.708 1.256 -4.585
H -1.629 0.672 0.063
H 1.635 -1.666 2.895
O 1.504 0.086 -0.693
F 1.757 0.229 -2.903
C -0.203 -0.447 2.601
C 0.859 -0.006 1.636
C 0.865 -1.413 2.182
H -0.162 -0.040 3.599
H -1.197 -0.603 2.210
H 0.586 -2.202 1.501
C 0.487 0.216 0.238

Structure: C#Cc1cc(C2CC2)oc1F

25
C10H11NO3
C -0.202 1.320 1.452
H -3.452 -0.509 3.116
O 2.393 -0.502 -3.949
N 1.434 -0.793 -3.238
C 0.443 0.567 0.464
O 2.669 1.765 -2.291
H 0.070 2.359 1.585
H -2.205 -1.408 3.969
C -1.189 0.759 2.247
H -2.987 -2.118 2.561
C 1.658 1.088 -1.675
H 0.422 1.004 -3.408
H 0.603 -1.405 -0.386
C -0.906 -1.334 1.127
C -2.612 -1.187 2.981
H -1.679 1.366 2.997
C 1.487 1.204 -0.352
H -1.164 -2.377 1.001
C -1.562 -0.579 2.096
C 0.724 0.357 -2.586
O 1.039 -1.922 -3.022
H 2.885 1.301 -3.110
C 0.088 -0.777 0.329
H -0.132 -0.051 -2.064
H 2.175 1.870 0.155

Structure: Cc1ccc(/C=C(/O)C[N+](=O)[O-])cc1

25
C10H11NO3
H 0.485 -2.413 0.675
O 0.250 2.471 0.826
C -0.806 0.308 -0.865
H 1.855 0.965 3.346
C 1.468 1.828 2.822
C -2.079 -2.398 -3.217
O 2.400 3.771 1.949
O 3.740 2.380 2.933
H 0.815 2.420 3.463
H -0.655 -3.535 -1.187
H -1.445 -2.367 -4.104
H -2.289 -3.443 -2.997
H -0.862 1.381 -0.781
C -0.699 -2.456 -1.106
C -1.405 -1.723 -2.057
C -1.449 -0.336 -1.913
C -0.090 -0.430 0.088
C 0.616 0.156 1.225
N 2.642 2.725 2.549
H -3.017 -1.905 -3.467
C -0.055 -1.822 -0.053
C 0.774 1.449 1.551
H 0.742 3.274 1.047
H -1.999 0.254 -2.635
H 1.067 -0.552 1.908

Structure: Cc1ccc(/C=C(\O)C[N+](=O)[O-])cc1

23
C8H13FO
C -2.513 0.026 -0.859
C -0.073 -0.289 0.585
H -2.315 0.866 -0.212
C 0.391 -2.255 2.113
C 1.346 2.563 -1.646
C 0.727 1.283 -1.209
H 0.012 -2.962 1.378
H -0.956 -0.086 1.203
H 1.154 -2.756 2.707
C 0.476 1.008 0.069
H -1.872 -1.787 -1.731
H 1.519 3.227 -0.799
H 2.287 2.393 -2.170
H 1.794 -1.288 0.780
H -0.429 -1.987 2.779
H 1.345 -0.320 2.173
H 0.708 1.746 0.831
C -1.659 -0.979 -1.045
O -0.450 -1.176 -0.460
H -3.444 0.010 -1.401
C 0.960 -1.021 1.430
F 0.504 3.222 -2.538
H 0.487 0.561 -1.979

Structure: C=CO[C@H](/C=C/CF)CC

23
C8H13FO
C -0.413 -0.216 0.075
H 0.154 2.977 2.274
H -1.326 1.002 -1.485
F 2.946 1.639 -1.548
C 2.117 0.520 -1.569
H -1.863 1.669 2.356
H 0.553 -0.239 0.589
H 2.206 0.027 -0.603
O -1.390 0.295 0.980
H -1.581 -2.155 1.706
C -1.060 1.408 1.682
C -0.838 -1.639 -0.256
H -1.192 -3.548 0.695
C 0.723 0.946 -1.872
H 2.504 -0.146 -2.341
H 0.875 1.917 0.943
H 0.101 -2.607 1.436
H -0.136 -2.030 -0.995
C 0.063 2.124 1.620
C -0.359 0.641 -1.155
H -1.817 -1.599 -0.738
C -0.881 -2.540 0.968
H 0.612 1.554 -2.762

Structure: C=CO[C@H](/C=C\CF)CC

22
C9H9NO3
H -1.335 -2.355 1.703
H 0.464 -0.528 5.342
N -0.137 0.163 -1.869
O -0.733 -1.995 4.121
C -0.795 -1.189 -0.017
H 0.115 0.115 -4.446
C -0.103 -0.067 -0.488
H 0.886 1.710 -4.588
O 1.083 2.081 -2.087
C -0.153 -1.041 3.665
C 0.427 1.192 -2.586
H -1.323 -1.825 -0.716
H -0.843 1.588 -4.252
C 0.580 0.755 0.410
C -0.806 -1.490 1.331
H 1.113 1.616 0.049
C 0.130 1.134 -4.065
C -0.123 -0.675 2.233
C 0.563 0.441 1.763
H -0.655 -0.513 -2.403
O 0.550 -0.190 4.442
H 1.095 1.072 2.459

Structure: CC(=O)Nc1ccc(C(=O)O)cc1